Computed bond lengths and angles of C=C[C@@H]1CCC[C@@H]1C#N (isolated molecules, atoms numbered as in the SMILES, hydrogens last)

bond,length (Å)
C1=C2,1.332
C2-C3,1.492
C3-C4,1.537
C4-C5,1.546
C5-C6,1.541
C6-C7,1.535
C7-C8,1.466
C8#N9,1.157
C7-C3,1.544
C1-H10,1.082
C1-H11,1.080
C2-H12,1.085
C3-H13,1.093
C4-H14,1.088
C4-H15,1.091
C5-H16,1.088
C5-H17,1.088
C6-H18,1.090
C6-H19,1.087
C7-H20,1.089

angle,value (degrees)
C1-C2-C3,124.1
C2-C3-C4,114.4
C2-C3-C7,115.2
C4-C3-C7,102.4
C3-C4-C5,105.9
C4-C5-C6,105.8
C5-C6-C7,104.6
C6-C7-C8,110.5
C6-C7-C3,102.1
C8-C7-C3,110.7
C7-C8-N9,177.9